Calculated acidities (gas phase, 298.15 K, machine-learned potential, ±0.02 eV):

**O=C(O)N(CO)c1ccc(F)cc1**

{"ion_formed": "O=C([O-])N(CO)c1ccc(F)cc1", "atom": "O", "deprotonation_enthalpy_ev": 14.266}

**C#CCOC(=O)CCl**

{"ion_formed": "C#CCOC(=O)[CH-]Cl", "atom": "C", "deprotonation_enthalpy_ev": 15.476}
{"ion_formed": "[C-]#CCOC(=O)CCl", "atom": "C", "deprotonation_enthalpy_ev": 15.894}

**CC(C)(C)c1cccc(C(=O)CC(F)(F)F)c1**

{"ion_formed": "CC(C)(C)c1cccc(C(=O)[CH-]C(F)(F)F)c1", "atom": "C", "deprotonation_enthalpy_ev": 14.941}

**COC(=O)c1nnn[nH]1**

{"ion_formed": "COC(=O)c1nnn[n-]1", "atom": "N", "deprotonation_enthalpy_ev": 14.022}

**FC(F)(F)c1cn[nH]n1**

{"ion_formed": "FC(F)(F)c1cn[n-]n1", "atom": "N", "deprotonation_enthalpy_ev": 14.338}

**CC(=O)NCC=CCCl**

{"ion_formed": "CC(=O)[N-]CC=CCCl", "atom": "N", "deprotonation_enthalpy_ev": 15.286}
{"ion_formed": "[CH2-]C(=O)NCC=CCCl", "atom": "C", "deprotonation_enthalpy_ev": 16.119}

**NC(=O)c1cnc(C=O)cn1**

{"ion_formed": "[NH-]C(=O)c1cnc(C=O)cn1", "atom": "N", "deprotonation_enthalpy_ev": 15.204}